# Electron affinities of radicals, computed (isolated molecules, 298.15 K, ±2 kJ/mol)

radical	anion	electron affinity (kJ/mol)
COc1cnc(C([NH])=O)nc1	COc1cnc(C([NH-])=O)nc1	269.9
COc1cnc(C[O])nc1	COc1cnc(C[O-])nc1	189.6
COc1cnc([O])nc1	COc1cnc([O-])nc1	269.0
[CH2]C(=O)Oc1ncc(OC)cn1	[CH2-]C(=O)Oc1ncc(OC)cn1	203.5
[CH2]S(=O)(=O)c1ncc(OC)cn1	[CH2-]S(=O)(=O)c1ncc(OC)cn1	220.1
COc1cnc([S])nc1	COc1cnc([S-])nc1	252.6